Enthalpies of isomers (calculated, gas phase, 298.15 K)

C14H18F4N2O3S (±1.4 kJ/mol):

isomer: ΔH relative to the lowest isomer listed (kJ/mol)
CS(=O)(=O)C(F)(F)[C@@H]1CCC[C@@H](OCc2cnccn2)[C@H]1C(F)F: 0
CS(=O)(=O)C(F)(F)[C@@H]1CCC[C@H](OCc2cnccn2)[C@@H]1C(F)F: 1
CS(=O)(=O)C(F)(F)[C@@H]1CCC[C@H](OCc2cnccn2)[C@H]1C(F)F: 1
CS(=O)(=O)C(F)(F)[C@@H]1CCC[C@@H](OCc2cnccn2)[C@@H]1C(F)F: 4

C14H21NO (±1.1 kJ/mol):

CN(/C=C/C(C)(C)C)COc1ccccc1: 0
CN(/C=C\C(C)(C)C)COc1ccccc1: 32

C11H20 (±0.9 kJ/mol):

CC(C)[C@@H]1C[C@H]2CCC[C@@H]1C2: 0
CC(C)[C@@H]1C[C@@H]2CCC[C@H]1C2: 1

C6H13NO3 (±0.8 kJ/mol):

NC[C@@H](O)[C@H](O)C[C@H]1CO1: 0
NC[C@@H](O)[C@@H](O)C[C@@H]1CO1: 1
NC[C@@H](O)[C@@H](O)C[C@H]1CO1: 2
NC[C@@H](O)[C@H](O)C[C@@H]1CO1: 5

C14H24N2OS (±1.2 kJ/mol):

CC[C@@H]1CCSC[C@]1(C(C)C)[C@@H](O)c1ccn[nH]1: 0
CC[C@@H]1CCSC[C@@]1(C(C)C)[C@@H](O)c1ccn[nH]1: 2
CC[C@@H]1CCSC[C@@]1(C(C)C)[C@H](O)c1ccn[nH]1: 2
CC[C@@H]1CCSC[C@]1(C(C)C)[C@H](O)c1ccn[nH]1: 5

C8H15NO2 (±2 kJ/mol):

C=CC[C@@H](NC(C)C)C(=O)O: 0
CC(C)(C)C/C=C/C[N+](=O)[O-]: 275